Electron affinities of radicals, calculated (isolated molecules, 298.15 K, ±0.02 eV):

| radical | anion | electron affinity (eV) |
| --- | --- | --- |
| CO[C]1CC(Br)CCC1=O | CO[C-]1CC(Br)CCC1=O | 1.703 |
| COC1CC(Br)C[CH]C1=O | COC1CC(Br)C[CH-]C1=O | 2.170 |